## Geometry (calculated, isolated molecules, Å, at the energy minimum)

### C=CCC/C(C#N)=N\C, C7H10N2

19
C=CCC/C(C#N)=N\C
H -0.3421 1.6441 2.2244
C -0.0849 0.4342 -2.4266
H -1.0307 0.5015 -1.8870
C -1.2088 1.3708 1.6365
C 2.3258 0.2970 0.3384
N 3.1827 0.5123 1.0863
H -0.0854 1.1724 -3.2216
H -0.3233 -1.5018 -0.8285
H -0.0093 -0.5578 -2.8744
C 0.4031 -1.2272 -0.0666
C 1.2099 -0.0425 -0.5312
C -0.3064 -0.9303 1.2649
C -1.3330 0.1493 1.1203
H -0.7748 -1.8526 1.6116
N 1.0398 0.7088 -1.5438
H 1.0826 -2.0708 0.0679
H 0.4331 -0.6411 2.0132
H -2.2117 -0.0919 0.5301
H -1.9666 2.1255 1.4861

Rotational constants (GHz): 1.696, 1.427, 1.039

### CSCC(C)(C)N, C5H13NS

20
CSCC(C)(C)N
C 2.1411 -1.8643 0.7408
H -0.8203 1.9134 -1.7785
H 0.2040 1.0410 1.6657
C 0.2911 0.1809 1.0014
H -0.3739 2.5806 -0.2050
C -0.2081 1.7485 -0.8911
H -2.2992 -0.5332 0.6361
H 0.5716 -0.6811 -1.5220
N -0.3727 -0.7209 -1.1527
H -2.2211 1.2186 0.9002
H 1.4814 -2.3085 0.0008
H -0.9955 -0.6241 -1.9459
H 3.1713 -2.1393 0.5280
H 1.8776 -2.2213 1.7340
S 2.0586 -0.0628 0.6820
C -0.5695 0.4125 -0.2436
H -0.0659 -0.6985 1.5376
C -2.0315 0.4202 0.1831
H -2.6787 0.5843 -0.6799
H 0.8399 1.7541 -1.1909

Rotational constants (GHz): 3.579, 1.332, 1.241

### C=C[C@@H](N/C=C/[N+](=O)[O-])[C@@H]1CO1, C7H10N2O3

22
C=C[C@@H](N/C=C/[N+](=O)[O-])[C@@H]1CO1
C -0.0840 0.5038 1.3834
H 0.0743 0.6304 -1.8826
N -1.5833 -3.2522 -0.6747
C -0.8736 -2.0572 -0.3201
N -0.1982 0.1434 -1.0421
H 2.2289 1.9000 0.4847
H -0.4799 -2.0735 0.6783
O -2.1122 -3.3420 -1.7788
O -1.6124 -4.1357 0.1778
H -0.9884 1.1012 1.3582
H -0.2067 0.0750 3.4409
H 1.2318 -0.6604 2.5447
C -0.7968 -1.0615 -1.2213
C 0.6662 2.8978 -0.6837
H 1.0223 3.8896 -0.4428
O 1.5551 2.1274 -1.5131
C 1.3703 1.7345 -0.1548
H -1.2675 -1.2137 -2.1828
H 1.4302 -0.3752 0.1703
H -0.3808 2.8106 -0.9432
C 0.6685 0.4104 0.0851
C 0.3362 -0.0528 2.5165

Rotational constants (GHz): 1.809, 0.458, 0.383

### C=C[C@@H](N/C=C/[N+](=O)[O-])[C@H]1CO1, C7H10N2O3

22
C=C[C@@H](N/C=C/[N+](=O)[O-])[C@H]1CO1
H -2.0931 -1.5526 -1.0800
C -2.1849 -1.4622 -0.0049
C 2.6721 -1.3704 0.7248
C 1.2500 -1.6932 0.7318
N 0.6012 0.6088 0.4998
C 0.0785 1.6966 -0.1054
H -1.2594 -0.9825 1.8205
H 2.9960 -0.4232 0.3149
O -1.9522 2.8817 -2.6657
C -0.7677 1.6920 -1.1532
H 3.3961 -2.1733 0.7227
N -1.1763 2.9429 -1.7153
H 1.0754 0.7279 1.3795
C -1.1557 -1.0775 0.7451
H 0.1765 -0.8573 -0.9015
C 0.2014 -0.7452 0.1868
H -1.2112 0.8426 -1.6370
O -0.7514 3.9925 -1.2396
O 1.8980 -1.2692 1.9330
H 0.9542 -2.7355 0.7304
H 0.3970 2.6542 0.2823
H -3.1445 -1.6970 0.4308

Rotational constants (GHz): 1.715, 0.461, 0.390

### C=C[C@@H](N/C=C\[N+](=O)[O-])[C@@H]1CO1, C7H10N2O3

22
C=C[C@@H](N/C=C\[N+](=O)[O-])[C@@H]1CO1
H -1.2135 1.5349 -2.5171
H -1.2599 -1.6078 0.3901
O 1.9432 2.7715 3.0326
H 1.1778 0.0518 0.4539
C 0.7426 -2.0727 -2.1329
H -1.8628 -0.8194 -1.9367
C 0.4029 -2.0642 -0.8458
H 0.8260 -2.7968 -0.1695
O -2.0105 0.8612 -0.6643
H -1.3479 0.1582 1.9394
H 1.4275 -2.8131 -2.5185
N 1.5367 1.8878 2.2868
C 0.2319 1.3925 2.4966
C -0.5211 -1.0644 -0.2082
H -0.2889 1.8572 3.3118
H -0.0538 1.5746 -1.0883
H 0.3532 -1.3476 -2.8338
C -0.9217 1.1292 -1.5578
O 2.2169 1.4164 1.3568
C -1.2960 -0.2400 -1.2159
N 0.2429 -0.2405 0.7045
C -0.3254 0.4313 1.7165

Rotational constants (GHz): 1.603, 0.542, 0.476

### C=C[C@@H](N/C=C\[N+](=O)[O-])[C@H]1CO1, C7H10N2O3

22
C=C[C@@H](N/C=C\[N+](=O)[O-])[C@H]1CO1
H 2.5413 0.3262 1.2571
H 1.3194 1.1003 -2.2624
O -3.0315 1.2163 0.4973
C 2.4326 -0.5264 -1.5508
C 1.5893 0.4937 -1.4059
C 1.4838 0.1566 1.0827
H -0.4072 -0.0232 2.2004
C -2.4188 -0.7165 -0.5667
H -0.4386 -1.1219 -1.0729
H -2.8099 -1.6422 -0.9433
C 0.9207 0.8900 -0.1159
N -3.3890 0.1219 0.0212
H 1.1091 -0.3629 3.1870
N -0.5198 0.7476 -0.2272
C 0.6525 -0.2436 2.2139
H -1.1347 1.4029 0.2347
C -1.1020 -0.3910 -0.6320
H 2.8692 -0.7453 -2.5140
O -4.5504 -0.2685 0.0435
H 1.1057 1.9552 0.0444
H 2.7024 -1.1683 -0.7238
O 1.0759 -1.2008 1.2330

Rotational constants (GHz): 1.773, 0.533, 0.481